Calculated geometry (gas phase, Å, at the energy minimum)

**CO[C@H](CO)[Si@@](CC#N)(CNC(C)=O)c1ccnnn1, C11H17N5O3Si**

Rotational constants (GHz): 0.349, 0.282, 0.212

37
CO[C@H](CO)[Si@@](CC#N)(CNC(C)=O)c1ccnnn1
O 1.434 -2.712 -1.735
H -3.392 -1.218 2.245
O -2.627 1.159 1.717
H -3.270 3.064 1.528
C -0.146 0.838 -1.253
H 4.112 -3.021 -1.489
H 0.238 0.239 -4.531
H 0.017 1.419 2.626
Si -0.320 0.181 0.510
H 0.319 2.458 1.221
H -2.020 2.612 0.346
H -2.066 -2.088 1.457
C -2.343 -1.154 1.944
C 0.484 1.466 1.644
C 1.908 1.215 1.766
C -2.908 2.269 0.883
N 1.911 -1.456 0.083
H 0.137 -1.021 -2.339
N -0.178 2.771 -2.546
H -3.681 2.016 0.152
N -0.011 2.071 -3.656
N 3.028 0.926 1.815
H -1.827 -0.265 3.576
H 0.011 -2.224 0.021
N -0.241 2.180 -1.366
H 3.772 -1.582 -2.439
C 2.252 -2.104 -1.054
H 4.292 -1.416 -0.749
C 3.705 -2.014 -1.442
H 2.617 -0.945 0.588
C -2.161 0.018 1.001
C 0.556 -1.483 0.609
H 0.558 -1.830 1.645
H -2.785 -0.145 0.111
C 0.030 0.055 -2.386
C 0.096 0.741 -3.584
O -1.501 -1.021 3.080

**NC(=O)CNC(=O)[C@H](CC(=O)O)C1CC1, C9H14N2O4**

Rotational constants (GHz): 0.745, 0.416, 0.295

29
NC(=O)CNC(=O)[C@H](CC(=O)O)C1CC1
C -1.200 -2.160 1.462
N -0.346 -1.063 1.075
H 3.134 1.833 -0.188
C -2.623 -1.786 1.858
O -1.778 1.690 -0.131
C -0.160 -0.719 -0.224
H 0.806 2.178 -1.807
C -1.194 1.917 -1.165
O -0.648 -1.341 -1.153
H 0.010 -0.449 1.784
H 2.111 -0.626 -1.766
H -0.767 -2.701 2.300
H 2.832 -0.219 1.211
O -3.336 -2.617 2.389
C 3.120 -0.358 0.179
O -1.694 2.728 -2.106
C 0.744 0.480 -0.465
H -1.269 -2.841 0.616
C 2.112 -0.012 -0.875
H 4.083 0.872 -1.409
C 0.140 1.353 -1.554
H -2.552 3.033 -1.785
H 3.774 -1.197 0.002
N -3.009 -0.517 1.601
H 0.840 1.062 0.456
H -2.458 0.114 1.042
H -0.005 0.763 -2.460
C 3.304 0.877 -0.663
H -3.971 -0.294 1.775